# Conformers (computed, isolated molecules, atoms numbered as in the SMILES, hydrogens last, ±0.4 kJ/mol)

## C=CC/C=N\CC(C)=O

| conformer | shape | relative energy (kJ/mol) |
| --- | --- | --- |
| 1 | C1-C2-C3-C4 -112°; C2-C3-C4-N5 -122°; C4-N5-C6-C7 75°; N5-C6-C7-C8 158° | 0.00 |
| 2 | C1-C2-C3-C4 10°; C2-C3-C4-N5 -91°; C4-N5-C6-C7 159°; N5-C6-C7-C8 24° | 1.93 |
| 3 | C1-C2-C3-C4 9°; C2-C3-C4-N5 -89°; C4-N5-C6-C7 -94°; N5-C6-C7-C8 -66° | 2.12 |
| 4 | C1-C2-C3-C4 -115°; C2-C3-C4-N5 113°; C4-N5-C6-C7 -79°; N5-C6-C7-C8 -48° | 2.62 |

## C=CC/C=N/CC=C

| conformer | shape | relative energy (kJ/mol) |
| --- | --- | --- |
| 1 | C1-C2-C3-C4 -116°; C2-C3-C4-N5 -115°; C4-N5-C6-C7 -121°; N5-C6-C7-C8 127° | 0.00 |
| 2 | C1-C2-C3-C4 -116°; C2-C3-C4-N5 -116°; C4-N5-C6-C7 120°; N5-C6-C7-C8 -127° | 0.15 |
| 3 | C1-C2-C3-C4 -116°; C2-C3-C4-N5 -115°; C4-N5-C6-C7 -118°; N5-C6-C7-C8 4° | 0.19 |
| 4 | C1-C2-C3-C4 115°; C2-C3-C4-N5 114°; C4-N5-C6-C7 -120°; N5-C6-C7-C8 5° | 0.29 |
| 5 | C1-C2-C3-C4 114°; C2-C3-C4-N5 119°; C4-N5-C6-C7 -117°; N5-C6-C7-C8 5° | 0.35 |

## C=CC/C=N/CS

| conformer | shape | relative energy (kJ/mol) |
| --- | --- | --- |
| 1 | C1-C2-C3-C4 -115°; C2-C3-C4-N5 -114°; C4-N5-C6-S7 -111°; N5-C6-S7-H16 -60° | 0.00 |
| 2 | C1-C2-C3-C4 -115°; C2-C3-C4-N5 -117°; C4-N5-C6-S7 111°; N5-C6-S7-H16 60° | 0.25 |
| 3 | C1-C2-C3-C4 18°; C2-C3-C4-N5 -111°; C4-N5-C6-S7 -105°; N5-C6-S7-H16 -58° | 1.07 |
| 4 | C1-C2-C3-C4 121°; C2-C3-C4-N5 -126°; C4-N5-C6-S7 109°; N5-C6-S7-H16 60° | 2.28 |
| 5 | C1-C2-C3-C4 -14°; C2-C3-C4-N5 119°; C4-N5-C6-S7 -110°; N5-C6-S7-H16 -60° | 2.30 |

## C=CC/C=N/CS(C)(=O)=O

| conformer | shape | relative energy (kJ/mol) |
| --- | --- | --- |
| 1 | C1-C2-C3-C4 -14°; C2-C3-C4-N5 115°; C4-N5-C6-S7 99°; N5-C6-S7-C8 57° | 0.00 |
| 2 | C1-C2-C3-C4 117°; C2-C3-C4-N5 116°; C4-N5-C6-S7 105°; N5-C6-S7-C8 60° | 3.00 |
| 3 | C1-C2-C3-C4 -114°; C2-C3-C4-N5 -120°; C4-N5-C6-S7 98°; N5-C6-S7-C8 58° | 3.36 |
| 4 | C1-C2-C3-C4 128°; C2-C3-C4-N5 3°; C4-N5-C6-S7 -100°; N5-C6-S7-C8 -59° | 4.93 |

## C=CC/C=N/Cc1ccccc1

| conformer | shape | relative energy (kJ/mol) |
| --- | --- | --- |
| 1 | C1-C2-C3-C4 -116°; C2-C3-C4-N5 -116°; C4-N5-C6-C7 -124°; N5-C6-C7-C8 -33° | 0.00 |
| 2 | C1-C2-C3-C4 113°; C2-C3-C4-N5 117°; C4-N5-C6-C7 -121°; N5-C6-C7-C8 137° | 0.01 |
| 3 | C1-C2-C3-C4 -114°; C2-C3-C4-N5 -119°; C4-N5-C6-C7 -122°; N5-C6-C7-C8 -65° | 0.05 |
| 4 | C1-C2-C3-C4 -116°; C2-C3-C4-N5 -112°; C4-N5-C6-C7 -118°; N5-C6-C7-C8 56° | 0.73 |
| 5 | C1-C2-C3-C4 -114°; C2-C3-C4-N5 -116°; C4-N5-C6-C7 -118°; N5-C6-C7-C8 55° | 0.76 |

## C=CC/N=C/CC(=O)OC

| conformer | shape | relative energy (kJ/mol) |
| --- | --- | --- |
| 1 | C1-C2-C3-N4 127°; C2-C3-N4-C5 -120°; N4-C5-C6-C7 130°; C5-C6-C7-O8 13°; C6-C7-O9-C10 -178° | 0.00 |
| 2 | C1-C2-C3-N4 125°; C2-C3-N4-C5 -120°; N4-C5-C6-C7 -128°; C5-C6-C7-O8 -18°; C6-C7-O9-C10 179° | 0.51 |
| 3 | C1-C2-C3-N4 5°; C2-C3-N4-C5 -118°; N4-C5-C6-C7 -127°; C5-C6-C7-O8 -12°; C6-C7-O9-C10 179° | 0.85 |
| 4 | C1-C2-C3-N4 -123°; C2-C3-N4-C5 -114°; N4-C5-C6-C7 -125°; C5-C6-C7-O8 -6°; C6-C7-O9-C10 180° | 2.40 |